# Calculated enthalpies of homolysis (isolated molecules, 298.15 K, some bonds left out, from a machine-learned potential, ±2 kJ/mol)

## C=C(O)C[N+](=O)[O-]

bond: radicals formed | enthalpy of homolysis (kJ/mol)
C-O: C=[C]C[N+](=O)[O-] + hydroxyl radical ([OH]) | 465.1
C-C: C=[C]O + [CH2][N+](=O)[O-] | 422.3
C-H: [CH]=C(O)C[N+](=O)[O-] + hydrogen atom ([H]) | 483.4
O-H: C=C([O])C[N+](=O)[O-] + hydrogen atom ([H]) | 363.5
C-H: C=C(O)[CH][N+](=O)[O-] + hydrogen atom ([H]) | 343.0
C-N: [CH2]C(=C)O + O=[N+][O-] | 200.2

## C=CC(CCO)OC=COC(C)=O

C-C: vinyl radical ([CH]=C) + CC(=O)OC=CO[CH]CCO | 413.8
C-C: C=C[CH]OC=COC(C)=O + [CH2]CO | 324.5
C-C: [CH2]C(C=C)OC=COC(C)=O + [CH2]O | 378.7
C-O: [CH2]CC(C=C)OC=COC(C)=O + hydroxyl radical ([OH]) | 404.5
C-O: C=C[CH]CCO + CC(=O)OC=C[O] | 204.4
C-O: C=CC([O])CCO + [CH]=COC(C)=O | 424.7
C-O: [CH]=COC(C=C)CCO + CC([O])=O | 422.5
C-O: C=CC(CCO)OC=C[O] + acetyl radical (C[C]=O) | 288.1
C-C: C=CC(CCO)OC=CO[C]=O + methyl radical ([CH3]) | 404.0
C-H: [CH]=CC(CCO)OC=COC(C)=O + hydrogen atom ([H]) | 465.7
C-H: C=[C]C(CCO)OC=COC(C)=O + hydrogen atom ([H]) | 460.5
C-H: C=C[C](CCO)OC=COC(C)=O + hydrogen atom ([H]) | 356.3
C-H: C=CC([CH]CO)OC=COC(C)=O + hydrogen atom ([H]) | 425.2
C-H: C=CC(C[CH]O)OC=COC(C)=O + hydrogen atom ([H]) | 390.9
O-H: C=CC(CC[O])OC=COC(C)=O + hydrogen atom ([H]) | 450.0
C-H: C=CC(CCO)O[C]=COC(C)=O + hydrogen atom ([H]) | 462.4
C-H: C=CC(CCO)OC=[C]OC(C)=O + hydrogen atom ([H]) | 474.9
C-H: [CH2]C(=O)OC=COC(C=C)CCO + hydrogen atom ([H]) | 410.7

## CNC1CSC(OCc2ccncc2)C1

C-N: methyl radical ([CH3]) + [NH]C1CSC(OCc2ccncc2)C1 | 346.5
C-N: C[NH] + [CH]1CSC(OCc2ccncc2)C1 | 344.7
C-O: CNC1C[CH]SC1 + [O]Cc1ccncc1 | 340.4
C-O: CNC1CSC([O])C1 + [CH2]c1ccncc1 | 295.6
C-C: [CH2]OC1CC(NC)CS1 + [c]1ccncc1 | 419.2
C-H: [CH2]NC1CSC(OCc2ccncc2)C1 + hydrogen atom ([H]) | 382.0
N-H: C[N]C1CSC(OCc2ccncc2)C1 + hydrogen atom ([H]) | 399.3
C-H: CN[C]1CSC(OCc2ccncc2)C1 + hydrogen atom ([H]) | 387.1
C-H: CNC1[CH]SC(OCc2ccncc2)C1 + hydrogen atom ([H]) | 385.1
C-H: CNC1CS[C](OCc2ccncc2)C1 + hydrogen atom ([H]) | 396.6
C-H: CNC1CSC(O[CH]c2ccncc2)C1 + hydrogen atom ([H]) | 350.7
C-H: CNC1CSC(OCc2[c]cncc2)C1 + hydrogen atom ([H]) | 473.1
C-H: CNC1CSC(OCc2c[c]ncc2)C1 + hydrogen atom ([H]) | 449.4
C-H: CNC1[CH]C(OCc2ccncc2)SC1 + hydrogen atom ([H]) | 430.3

## N#Cc1ccc2cc(NO)ccc2c1Cl

C-C: [C]#N + ONc1ccc2c(Cl)[c]ccc2c1 | 561.8
C-N: N#Cc1ccc2c[c]ccc2c1Cl + [NH]O | 361.1
N-O: N#Cc1ccc2cc([NH])ccc2c1Cl + hydroxyl radical ([OH]) | 212.3
C-Cl: N#Cc1[c]c2ccc(NO)cc2cc1 + chlorine atom ([Cl]) | 405.6
C-H: N#Cc1[c]cc2cc(NO)ccc2c1Cl + hydrogen atom ([H]) | 479.5
C-H: N#Cc1c[c]c2cc(NO)ccc2c1Cl + hydrogen atom ([H]) | 477.8
C-H: N#Cc1ccc2[c]c(NO)ccc2c1Cl + hydrogen atom ([H]) | 482.4
N-H: N#Cc1ccc2cc([N]O)ccc2c1Cl + hydrogen atom ([H]) | 312.2
O-H: N#Cc1ccc2cc(N[O])ccc2c1Cl + hydrogen atom ([H]) | 303.7
C-H: N#Cc1ccc2cc(NO)[c]cc2c1Cl + hydrogen atom ([H]) | 475.6
C-H: N#Cc1ccc2cc(NO)c[c]c2c1Cl + hydrogen atom ([H]) | 476.6

## COCNC(C(=O)O)c1ccc(C#N)cc1

C-O: methyl radical ([CH3]) + N#Cc1ccc(C(NC[O])C(=O)O)cc1 | 351.4
C-O: methoxy radical (C[O]) + [CH2]NC(C(=O)O)c1ccc(C#N)cc1 | 349.6
C-N: [CH2]OC + N#Cc1ccc(C([NH])C(=O)O)cc1 | 365.2
C-N: COC[NH] + N#Cc1ccc([CH]C(=O)O)cc1 | 291.5
C-C: COCN[CH]c1ccc(C#N)cc1 + O=[C]O | 298.3
C-O: COCNC([C]=O)c1ccc(C#N)cc1 + hydroxyl radical ([OH]) | 461.5
C-C: COCN[CH]C(=O)O + N#Cc1cc[c]cc1 | 349.1
C-C: COCNC(C(=O)O)c1cc[c]cc1 + [C]#N | 560.5
C-H: [CH2]OCNC(C(=O)O)c1ccc(C#N)cc1 + hydrogen atom ([H]) | 403.6
C-H: CO[CH]NC(C(=O)O)c1ccc(C#N)cc1 + hydrogen atom ([H]) | 406.7
N-H: COC[N]C(C(=O)O)c1ccc(C#N)cc1 + hydrogen atom ([H]) | 419.5
C-H: COCN[C](C(=O)O)c1ccc(C#N)cc1 + hydrogen atom ([H]) | 321.9
C-H: COCNC(C(=O)O)c1[c]cc(C#N)cc1 + hydrogen atom ([H]) | 476.1
C-H: COCNC(C(=O)O)c1c[c]c(C#N)cc1 + hydrogen atom ([H]) | 479.1

## CC(=O)c1cccc(N(C)C)c1CO

C-C: methyl radical ([CH3]) + CN(C)c1cccc([C]=O)c1CO | 355.5
C-C: acetyl radical (C[C]=O) + CN(C)c1ccc[c]c1CO | 406.1
C-N: CC(=O)c1ccc[c]c1CO + C[N]C | 392.9
C-N: C[N]c1cccc(C(C)=O)c1CO + methyl radical ([CH3]) | 298.7
C-C: CC(=O)c1[c]c(N(C)C)ccc1 + [CH2]O | 403.9
C-O: [CH2]c1c(C(C)=O)cccc1N(C)C + hydroxyl radical ([OH]) | 353.5
C-H: [CH2]C(=O)c1cccc(N(C)C)c1CO + hydrogen atom ([H]) | 400.5
C-H: CC(=O)c1[c]ccc(N(C)C)c1CO + hydrogen atom ([H]) | 468.1
C-H: CC(=O)c1c[c]cc(N(C)C)c1CO + hydrogen atom ([H]) | 470.2
C-H: CC(=O)c1cc[c]c(N(C)C)c1CO + hydrogen atom ([H]) | 467.3
C-H: [CH2]N(C)c1cccc(C(C)=O)c1CO + hydrogen atom ([H]) | 395.8
C-H: CC(=O)c1cccc(N(C)C)c1[CH]O + hydrogen atom ([H]) | 331.4
O-H: CC(=O)c1cccc(N(C)C)c1C[O] + hydrogen atom ([H]) | 457.2